**Deprotonation enthalpies of NC(=O)c1cccc(CO)c1C(=O)O, calculated (isolated molecules, 298.15 K, from a machine-learned potential, ±2 kJ/mol)**

| ion formed | atom | deprotonation enthalpy (kJ/mol) |
| --- | --- | --- |
| NC(=O)c1cccc(CO)c1C(=O)[O-] | O | 1329.0 |